Computed electron affinities of radicals (gas phase, 298.15 K, ±0.5 kcal/mol):

| radical | anion | electron affinity (kcal/mol) |
| --- | --- | --- |
| [NH]C(=O)N(C(=O)O)c1ccccc1 | [NH-]C(=O)N(C(=O)O)c1ccccc1 | 90.5 |
| NC(=O)N(C([O])=O)c1ccccc1 | NC(=O)N(C(=O)[O-])c1ccccc1 | 97.3 |
| [NH]C(=O)N(C(=O)O)c1ccco1 | [NH-]C(=O)N(C(=O)O)c1ccco1 | 92.3 |
| NC(=O)N(C([O])=O)c1ccco1 | NC(=O)N(C(=O)[O-])c1ccco1 | 101.9 |
| NCN(B([O])O)C(=O)O | NCN(B([O-])O)C(=O)O | 105.1 |
| NCN(B(O)O)C([O])=O | NCN(B(O)O)C(=O)[O-] | 96.1 |
| NC[N]C(=O)O | NC[N-]C(=O)O | 67.0 |
| NCNC([O])=O | NCNC(=O)[O-] | 80.9 |
| [NH]c1ccc(N(CO)C(=O)O)cc1 | [NH-]c1ccc(N(CO)C(=O)O)cc1 | 50.6 |